## Reaction enthalpies from bond strengths (computed, gas phase, 298.15 K, bond dissociation enthalpies in kJ/mol, machine-learned potential, ±2 kJ/mol)

CON1CCOC(S)C1 + chlorine, ClCl → SC1CN(OCCl)CCO1 + hydrogen chloride, Cl; broken C-H in CON1CCOC(S)C1 405.3, Cl-Cl in chlorine, ClCl 242.0; formed C-Cl in SC1CN(OCCl)CCO1 354.1, H-Cl in hydrogen chloride, Cl 431.1; ΔH 647.3 - 785.2 = -137.9 kJ/mol